# Conformers (calculated, gas phase, atoms numbered as in the SMILES, hydrogens last, machine-learned potential, ±0.4 kJ/mol)

## CC[C@@H]1C(=O)NC(=O)[C@H]1Cc1ccccc1

| conformer | shape | ΔE (kJ/mol) |
| --- | --- | --- |
| 1 | C1-C2-C3-C4 -175°; C7-C9-C10-C11 67°; C9-C10-C11-C12 97° | 0.00 |
| 2 | C1-C2-C3-C4 -172°; C7-C9-C10-C11 -175°; C9-C10-C11-C12 77° | 0.74 |
| 3 | C1-C2-C3-C4 58°; C7-C9-C10-C11 67°; C9-C10-C11-C12 99° | 1.58 |

## O=C(Cc1nc(O)no1)c1nnon1

| conformer | shape | ΔE (kJ/mol) |
| --- | --- | --- |
| 1 | O1-C2-C3-C4 -114°; C2-C3-C4-N5 13°; N5-C6-O7-H17 180°; O1-C2-C10-N11 9° | 0.00 |
| 2 | O1-C2-C3-C4 3°; C2-C3-C4-N5 94°; N5-C6-O7-H17 -179°; O1-C2-C10-N11 -1° | 0.62 |
| 3 | O1-C2-C3-C4 113°; C2-C3-C4-N5 -15°; N5-C6-O7-H17 -1°; O1-C2-C10-N11 -10° | 1.68 |
| 4 | O1-C2-C3-C4 1°; C2-C3-C4-N5 93°; N5-C6-O7-H17 -1°; O1-C2-C10-N11 2° | 2.08 |
| 5 | O1-C2-C3-C4 -2°; C2-C3-C4-N5 -92°; N5-C6-O7-H17 2°; O1-C2-C10-N11 177° | 5.40 |

## CC(C)[C@@](CCO)(c1nc(N)ccc1F)C1CCCC1

| conformer | shape | ΔE (kJ/mol) |
| --- | --- | --- |
| 1 | C1-C2-C4-C5 47°; C2-C4-C5-C6 159°; C4-C5-C6-O7 -166°; C5-C6-O7-H32 62°; C2-C4-C8-N9 104° | 0.00 |
| 2 | C1-C2-C4-C5 -169°; C2-C4-C5-C6 150°; C4-C5-C6-O7 165°; C5-C6-O7-H32 173°; C2-C4-C8-N9 118° | 0.42 |
| 3 | C1-C2-C4-C5 -50°; C2-C4-C5-C6 -55°; C4-C5-C6-O7 -171°; C5-C6-O7-H32 54°; C2-C4-C8-N9 27° | 5.44 |
| 4 | C1-C2-C4-C5 -151°; C2-C4-C5-C6 -179°; C4-C5-C6-O7 -179°; C5-C6-O7-H32 180°; C2-C4-C8-N9 -57° | 7.38 |
| 5 | C1-C2-C4-C5 -71°; C2-C4-C5-C6 58°; C4-C5-C6-O7 56°; C5-C6-O7-H32 180°; C2-C4-C8-N9 25° | 8.00 |

## C[C@@H]1CC[C@@H]2CCC[C@@H]2[C@@H]1[C@@H](O)[C@H]1C[C@@H]1NCc1ccccc1

| conformer | shape | ΔE (kJ/mol) |
| --- | --- | --- |
| 1 | C9-C10-C11-O12 49°; C10-C11-O12-H42 172°; C10-C11-C13-C14 98°; C14-C15-N16-C17 -136°; C15-N16-C17-C18 -65°; C1 on C2 axial; C6 on C5 equatorial; C8 on C9 axial; C11 on C10 equatorial | 0.00 |
| 2 | C9-C10-C11-O12 -60°; C10-C11-O12-H42 177°; C10-C11-C13-C14 89°; C14-C15-N16-C17 -146°; C15-N16-C17-C18 -51°; C1 on C2 axial; C6 on C5 equatorial; C8 on C9 axial; C11 on C10 equatorial | 1.70 |
| 3 | C9-C10-C11-O12 -60°; C10-C11-O12-H42 174°; C10-C11-C13-C14 86°; C14-C15-N16-C17 89°; C15-N16-C17-C18 -180°; C1 on C2 axial; C6 on C5 equatorial; C8 on C9 axial; C11 on C10 equatorial | 11.10 |
| 4 | C9-C10-C11-O12 -61°; C10-C11-O12-H42 -164°; C10-C11-C13-C14 -162°; C14-C15-N16-C17 89°; C15-N16-C17-C18 176°; C1 on C2 axial; C6 on C5 equatorial; C8 on C9 axial; C11 on C10 equatorial | 13.51 |
| 5 | C9-C10-C11-O12 48°; C10-C11-O12-H42 71°; C10-C11-C13-C14 105°; C14-C15-N16-C17 -144°; C15-N16-C17-C18 180°; C1 on C2 axial; C6 on C5 equatorial; C8 on C9 axial; C11 on C10 equatorial | 13.64 |

## C[C@@H]1CC[C@@H]2CCC[C@H]2[C@@H]1[C@H](O)[C@@H]1C[C@@H]1NCc1ccccc1

| conformer | shape | ΔE (kJ/mol) |
| --- | --- | --- |
| 1 | C9-C10-C11-O12 -58°; C10-C11-O12-H42 -96°; C10-C11-C13-C14 170°; C14-C15-N16-C17 77°; C15-N16-C17-C18 59°; C1 on C2 axial; C6 on C5 equatorial; C8 on C9 equatorial; C11 on C10 equatorial; hydrogen bond O12-H···N16 1.91 Å | 0.00 |
| 2 | C9-C10-C11-O12 -53°; C10-C11-O12-H42 160°; C10-C11-C13-C14 -92°; C14-C15-N16-C17 75°; C15-N16-C17-C18 176°; C1 on C2 axial; C6 on C5 equatorial; C8 on C9 equatorial; C11 on C10 equatorial | 3.07 |
| 3 | C9-C10-C11-O12 -51°; C10-C11-O12-H42 165°; C10-C11-C13-C14 -86°; C14-C15-N16-C17 75°; C15-N16-C17-C18 63°; C1 on C2 axial; C6 on C5 equatorial; C8 on C9 equatorial; C11 on C10 equatorial | 3.41 |
| 4 | C9-C10-C11-O12 -170°; C10-C11-O12-H42 171°; C10-C11-C13-C14 -116°; C14-C15-N16-C17 70°; C15-N16-C17-C18 179°; C1 on C2 axial; C6 on C5 equatorial; C8 on C9 equatorial; C11 on C10 equatorial; hydrogen bond O12-H···N16 2.12 Å | 4.04 |
| 5 | C9-C10-C11-O12 -49°; C10-C11-O12-H42 -63°; C10-C11-C13-C14 -84°; C14-C15-N16-C17 90°; C15-N16-C17-C18 -79°; C1 on C2 axial; C6 on C5 equatorial; C8 on C9 equatorial; C11 on C10 equatorial | 4.80 |

## C[C@@H]1CC[C@H]2CCC[C@@H]2[C@@H]1[C@@H](O)[C@@H]1C[C@H]1NCc1ccccc1

| conformer | shape | ΔE (kJ/mol) |
| --- | --- | --- |
| 1 | C9-C10-C11-O12 155°; C10-C11-O12-H42 171°; C10-C11-C13-C14 159°; C14-C15-N16-C17 -97°; C15-N16-C17-C18 -61°; C1 on C2 equatorial; C6 on C5 equatorial; C8 on C9 equatorial; C11 on C10 axial | 0.00 |
| 2 | C9-C10-C11-O12 -46°; C10-C11-O12-H42 173°; C10-C11-C13-C14 153°; C14-C15-N16-C17 -90°; C15-N16-C17-C18 -63°; C1 on C2 equatorial; C6 on C5 equatorial; C8 on C9 equatorial; C11 on C10 axial | 2.69 |
| 3 | C9-C10-C11-O12 -48°; C10-C11-O12-H42 172°; C10-C11-C13-C14 156°; C14-C15-N16-C17 -92°; C15-N16-C17-C18 74°; C1 on C2 equatorial; C6 on C5 equatorial; C8 on C9 equatorial; C11 on C10 axial | 4.14 |
| 4 | C9-C10-C11-O12 152°; C10-C11-O12-H42 78°; C10-C11-C13-C14 160°; C14-C15-N16-C17 -96°; C15-N16-C17-C18 -61°; C1 on C2 equatorial; C6 on C5 equatorial; C8 on C9 equatorial; C11 on C10 axial | 4.68 |
| 5 | C9-C10-C11-O12 36°; C10-C11-O12-H42 161°; C10-C11-C13-C14 179°; C14-C15-N16-C17 -89°; C15-N16-C17-C18 75°; C1 on C2 equatorial; C6 on C5 equatorial; C8 on C9 equatorial; C11 on C10 axial | 13.73 |